Calculated tautomers (gas phase, 298.15 K, ±0.03 eV)

{"tautomer_a": "O=C(Cc1ccc(Cl)cc1)OP(=O)(O)O", "tautomer_b": "O=P(O)(O)OC(O)=Cc1ccc(Cl)cc1", "delta_h_a_to_b_ev": 0.777, "delta_g_a_to_b_ev": 0.751, "b_at_equilibrium": "<1"}